Distorted molecules, calculated positions (Å) and forces (eV/Å, ±0.009). Atoms in the order of the SMILES, hydrogens last

CC(=O)N/C=C\C=C/c1ccc(F)cc1:

Energy above the relaxed shape: 6.008 eV

C1: at (0.954, -2.722, -0.132); force (0.207, 5.702, -1.120)
C2: at (-0.264, -2.547, 0.607); force (1.483, 6.985, 1.004)
O3: at (-1.104, -3.319, 0.727); force (-3.529, -3.334, 0.771)
N4: at (-0.434, -1.094, 1.121); force (-4.796, -8.996, -0.590)
C5: at (-1.622, -0.781, 1.699); force (1.134, 4.275, 2.731)
C6: at (-1.696, 0.520, 2.300); force (-2.097, -2.298, -2.376)
C7: at (-0.677, 1.601, 2.119); force (-5.687, -1.239, 7.564)
C8: at (0.040, 2.086, 1.209); force (3.533, 1.280, -4.014)
C9: at (0.217, 1.609, -0.178); force (-7.321, -1.182, 1.877)
C10: at (-0.904, 0.990, -0.855); force (12.390, 0.361, -7.602)
C11: at (-0.535, 0.320, -2.296); force (-8.300, 2.276, 8.788)
C12: at (0.610, 0.546, -2.705); force (8.453, 0.735, -5.292)
F13: at (0.907, 0.238, -4.049); force (-0.316, -0.040, 1.143)
C14: at (1.694, 1.087, -2.028); force (1.549, 2.676, 1.891)
C15: at (1.373, 1.682, -0.741); force (8.945, -0.014, -2.771)
H16: at (1.801, -2.103, 0.118); force (-0.011, 0.363, 0.496)
H17: at (1.200, -3.631, -0.047); force (2.096, -7.038, 0.486)
H18: at (0.784, -2.521, -1.164); force (-0.431, 0.159, -0.879)
H19: at (0.289, -0.574, 0.970); force (4.670, 4.276, -0.776)
H20: at (-2.316, -1.564, 1.996); force (0.204, 0.073, -0.665)
H21: at (-2.765, 0.752, 2.656); force (2.088, 0.035, -0.048)
H22: at (-0.745, 2.204, 3.138); force (0.725, -1.029, -2.038)
H23: at (0.744, 2.809, 1.563); force (0.311, 0.735, -0.331)
H24: at (-1.680, 0.829, -0.407); force (-8.819, -1.700, 4.431)
H25: at (-1.406, 0.054, -2.768); force (-1.303, -1.095, -1.561)
H26: at (2.753, 1.340, -2.485); force (-2.586, -0.991, 0.769)
H27: at (2.324, 2.122, -0.089); force (-2.595, -0.974, -1.890)

C=C/C(O)=C/C(=O)CCOC:

Energy above the relaxed shape: 1.941 eV

C1: at (3.822, -0.360, -2.664); force (-2.634, -2.366, 1.583)
C2: at (2.669, -0.884, -2.053); force (1.880, -1.422, -1.557)
C3: at (1.540, -0.023, -1.648); force (-1.429, -5.718, 0.948)
O4: at (1.715, 1.206, -1.810); force (-0.955, 3.865, 0.560)
C5: at (0.354, -0.638, -1.112); force (2.174, 4.887, -1.189)
C6: at (-0.685, 0.249, -0.616); force (1.254, -2.937, -0.133)
O7: at (-0.660, 1.452, -0.706); force (0.703, 2.653, -0.391)
C8: at (-1.825, -0.398, 0.009); force (-2.376, -0.530, 1.272)
C9: at (-2.302, 0.224, 1.320); force (9.608, 2.036, -2.919)
O10: at (-1.154, -0.159, 2.232); force (-1.994, 1.702, -0.906)
C11: at (-1.396, 0.515, 3.449); force (1.936, -2.522, 1.469)
H12: at (3.935, 0.673, -2.802); force (0.068, 1.245, -0.091)
H13: at (4.614, -1.012, -2.995); force (-0.038, -0.076, 0.023)
H14: at (2.536, -2.070, -1.988); force (0.269, 2.941, 0.031)
H15: at (0.898, 1.619, -1.360); force (0.497, 0.137, -0.643)
H16: at (0.357, -1.637, -0.949); force (-0.131, -2.696, 0.403)
H17: at (-2.644, -0.231, -0.620); force (-1.375, 0.602, -1.570)
H18: at (-1.846, -1.475, 0.014); force (0.799, -0.436, 0.504)
H19: at (-2.325, 1.311, 1.152); force (-0.137, -0.305, 0.510)
H20: at (-3.070, -0.167, 1.690); force (-6.617, -3.014, 2.796)
H21: at (-1.316, 1.572, 3.424); force (-0.236, 1.108, -0.463)
H22: at (-0.534, 0.160, 4.111); force (-1.334, 0.473, -0.479)
H23: at (-2.347, 0.159, 3.858); force (0.068, 0.375, 0.245)

C=C[C@@H](O)N/C=C\c1ccc(C#N)cc1:

Energy above the relaxed shape: 2.032 eV

C1: at (1.410, 2.093, -3.683); force (-1.476, 2.434, -1.415)
C2: at (0.975, 0.882, -3.371); force (1.583, -0.186, -0.727)
C3: at (1.742, 0.019, -2.380); force (-0.935, 1.068, -1.565)
O4: at (2.741, 0.764, -1.750); force (-0.498, 0.818, -0.761)
N5: at (0.715, -0.466, -1.592); force (-2.357, -1.044, 5.717)
C6: at (1.042, -1.502, -0.599); force (4.717, 1.218, -10.401)
C7: at (0.596, -1.795, 0.512); force (-1.910, -2.993, 8.746)
C8: at (-0.346, -1.106, 1.423); force (-1.980, 1.628, -2.448)
C9: at (-1.423, -0.366, 0.759); force (0.074, -0.419, 0.784)
C10: at (-2.373, 0.347, 1.492); force (0.578, -0.580, 0.083)
C11: at (-2.294, 0.343, 2.867); force (0.988, 0.455, 0.442)
C12: at (-3.220, 1.128, 3.632); force (-2.038, 1.338, 2.685)
N13: at (-3.957, 1.715, 4.369); force (2.210, -1.706, -2.419)
C14: at (-1.189, -0.292, 3.474); force (-1.870, -0.183, 3.290)
C15: at (-0.287, -1.065, 2.837); force (-1.507, 1.241, -4.387)
H16: at (2.213, 2.621, -3.168); force (-0.127, -0.466, -0.139)
H17: at (0.815, 2.743, -4.450); force (1.199, -1.356, 1.432)
H18: at (0.183, 0.414, -3.955); force (0.129, 0.002, 0.478)
H19: at (2.102, -0.862, -2.863); force (0.928, -0.555, -0.690)
H20: at (3.182, 0.180, -1.171); force (0.843, -0.807, 1.001)
H21: at (0.285, 0.280, -0.997); force (0.227, -0.339, -1.264)
H22: at (1.866, -2.159, -1.140); force (-1.687, 0.930, 1.495)
H23: at (1.050, -2.700, 1.002); force (-0.369, 0.892, -0.618)
H24: at (-1.681, -0.366, -0.308); force (0.979, -0.451, 0.293)
H25: at (-3.184, 0.879, 1.049); force (-0.288, 0.142, -0.555)
H26: at (-1.192, -0.385, 4.591); force (0.056, 0.612, -1.061)
H27: at (0.479, -1.544, 3.263); force (2.528, -1.697, 2.005)